**Conformers (calculated, isolated molecules, atoms numbered as in the SMILES, hydrogens last, from a machine-learned potential, ±0.1 kcal/mol)**

**N#CCCC[C@H](Br)C1CCC1**

conformer	shape	relative energy (kcal/mol)
1	C2-C3-C4-C5 61°; C3-C4-C5-C6 -179°; C4-C5-C6-Br7 -65°; C5-C6-C8-C9 -173°	0.00
2	C2-C3-C4-C5 -61°; C3-C4-C5-C6 -177°; C4-C5-C6-Br7 66°; C5-C6-C8-C9 -168°	0.52
3	C2-C3-C4-C5 -53°; C3-C4-C5-C6 -51°; C4-C5-C6-Br7 -56°; C5-C6-C8-C9 64°	0.52
4	C2-C3-C4-C5 -60°; C3-C4-C5-C6 -176°; C4-C5-C6-Br7 -64°; C5-C6-C8-C9 -69°	0.69
5	C2-C3-C4-C5 177°; C3-C4-C5-C6 -180°; C4-C5-C6-Br7 -66°; C5-C6-C8-C9 -173°	0.92

**F[C@H]1CC[C@H](/N=C/[C@H]2CO[C@H]3COCN[C@@H]23)C1**

conformer	shape	relative energy (kcal/mol)
1	C4-C5-N6-C7 121°; N6-C7-C8-C9 -2°; O10 on C11 axial; C8 on C16 equatorial	0.00
2	C4-C5-N6-C7 124°; N6-C7-C8-C9 121°; O10 on C11 axial; C8 on C16 equatorial	1.18
3	C4-C5-N6-C7 124°; N6-C7-C8-C9 120°; O10 on C11 axial; C8 on C16 equatorial	1.18
4	C4-C5-N6-C7 119°; N6-C7-C8-C9 3°	3.54
5	C4-C5-N6-C7 0°; N6-C7-C8-C9 118°; O10 on C11 axial; C8 on C16 equatorial	3.87

**F[C@H]1CC[C@H](/N=C\[C@@H]2CO[C@@H]3COCN[C@@H]32)C1**

conformer	shape	relative energy (kcal/mol)
1	C4-C5-N6-C7 151°; N6-C7-C8-C9 -167°; O10 on C11 axial; C8 on C16 equatorial	0.00
2	C4-C5-N6-C7 159°; N6-C7-C8-C9 -117°; O10 on C11 axial; C8 on C16 equatorial	0.82
3	C4-C5-N6-C7 113°; N6-C7-C8-C9 -144°; O10 on C11 axial; C8 on C16 equatorial	0.93
4	C4-C5-N6-C7 93°; N6-C7-C8-C9 -135°; O10 on C11 axial; C8 on C16 equatorial	1.11
5	C4-C5-N6-C7 160°; N6-C7-C8-C9 -131°	4.72

**F[C@H]1CC[C@@H](/N=C/[C@H]2CO[C@H]3COCN[C@H]23)C1**

conformer	shape	relative energy (kcal/mol)
1	C4-C5-N6-C7 -122°; N6-C7-C8-C9 119°; O10 on C11 equatorial; C8 on C16 equatorial	0.00
2	C4-C5-N6-C7 -122°; N6-C7-C8-C9 7°; O10 on C11 equatorial; C8 on C16 equatorial	0.28
3	C4-C5-N6-C7 -124°; N6-C7-C8-C9 4°; O10 on C11 equatorial; C8 on C16 equatorial	0.30
4	C4-C5-N6-C7 -123°; N6-C7-C8-C9 6°; O10 on C11 equatorial; C8 on C16 equatorial	1.59

**F[C@H]1CC[C@@H](/N=C/[C@H]2CO[C@H]3COCN[C@@H]23)C1**

conformer	shape	relative energy (kcal/mol)
1	C4-C5-N6-C7 -122°; N6-C7-C8-C9 -131°; O10 on C11 axial; C8 on C16 equatorial	0.00
2	C4-C5-N6-C7 -123°; N6-C7-C8-C9 -2°	0.90
3	C4-C5-N6-C7 -126°; N6-C7-C8-C9 -6°	0.91
4	C4-C5-N6-C7 -118°; N6-C7-C8-C9 123°	2.69

**C/C(=N/OC=O)[C@]1(F)[C@@H](C=O)[C@@H]1S(C)(=O)=O**

conformer	shape	relative energy (kcal/mol)
1	C2-N3-O4-C5 179°; N3-O4-C5-O6 174°; C1-C2-C7-F8 113°; C7-C9-C10-O11 60°; C9-C12-S13-C14 -165°	0.00
2	C2-N3-O4-C5 179°; N3-O4-C5-O6 180°; C1-C2-C7-F8 -72°; C7-C9-C10-O11 -160°; C9-C12-S13-C14 77°	1.61
3	C2-N3-O4-C5 160°; N3-O4-C5-O6 -5°; C1-C2-C7-F8 119°; C7-C9-C10-O11 60°; C9-C12-S13-C14 -153°	2.30